A distorted molecule: calculated positions (Å), displacements from the relaxed shape (Å), forces (eV/Å, ±0.009) and work on the way back, half of force times distance (eV); atoms in the order of the SMILES, hydrogens last

## O=C1N[C@@H](c2ccc(F)cc2)[C@@H]1c1cccs1

27
positions, displacements, forces, work
O 1.927 -0.432 -3.056 0.089 -0.058 -0.004 -3.136 2.109 3.508 0.208
C 1.173 0.008 -2.099 -0.019 0.020 0.007 4.592 -4.425 -4.001 0.102
N 0.595 1.142 -1.812 -0.021 -0.042 -0.037 -0.165 3.690 0.531 0.086
C 0.279 0.738 -0.404 0.052 -0.056 0.014 -1.596 1.650 -0.932 0.094
C -1.177 1.033 -0.117 0.038 0.065 -0.060 0.264 -1.574 3.167 0.141
C -1.562 1.061 1.256 0.010 -0.073 -0.024 -1.959 1.753 0.624 0.081
C -2.964 1.271 1.651 -0.057 0.033 -0.005 2.931 -0.753 -1.351 0.093
C -3.877 1.229 0.580 -0.005 0.048 -0.089 0.015 -0.252 3.927 0.181
F -5.152 1.206 1.060 0.012 -0.083 0.041 -0.039 0.274 -1.430 0.041
C -3.494 1.062 -0.718 0.062 0.042 -0.050 -4.932 -0.312 -1.246 0.128
C -2.203 0.925 -1.021 0.014 0.014 0.004 2.627 0.353 -3.826 -0.013
C 0.747 -0.664 -0.776 0.037 -0.010 0.013 0.567 0.559 -1.401 0.001
C 1.819 -1.267 0.014 0.058 0.000 -0.047 -4.707 0.082 2.501 0.195
C 3.070 -1.439 -0.177 -0.019 -0.008 0.042 5.347 -1.004 -1.446 0.077
C 3.841 -2.065 0.908 0.032 -0.040 0.052 -1.406 1.017 -1.138 0.072
C 2.983 -2.288 1.923 -0.032 0.010 -0.007 0.185 -0.926 1.732 0.014
S 1.323 -1.818 1.646 -0.065 0.024 0.003 1.404 -0.068 -0.672 0.047
H 0.760 2.114 -2.201 0.021 0.019 -0.014 -0.265 -1.867 0.527 0.024
H 0.900 1.185 0.352 0.029 -0.043 0.004 0.400 0.284 0.131 0.000
H -0.845 1.150 2.083 -0.044 -0.030 0.045 -0.019 -0.324 -0.623 0.009
H -3.208 1.358 2.735 -0.009 -0.009 0.048 -0.118 -0.086 -1.318 0.031
H -4.354 0.941 -1.492 -0.009 -0.042 -0.088 1.837 0.320 1.318 0.073
H -1.944 0.848 -2.126 0.003 0.058 -0.061 -0.254 -0.098 1.540 0.050
H -0.077 -1.292 -0.985 0.062 0.027 -0.034 -0.871 -0.935 0.087 0.041
H 3.503 -1.242 -1.152 -0.017 -0.086 0.018 0.074 0.190 0.116 0.008
H 4.908 -2.253 0.873 0.043 -0.010 0.044 -0.341 -0.083 0.113 0.004
H 3.275 -2.788 2.859 -0.018 -0.044 -0.010 -0.436 0.425 -0.435 0.003

Sum of the work: 1.792 eV. Energy above the relaxed shape: 1.808 eV